**Reaction thermochemistry, calculated (gas phase, 298.15 K, machine-learned potential, ±3 kJ/mol)**

reaction: type, heat of reaction (kJ/mol), Gibbs energy of reaction (kJ/mol), log10 K
- C=CC(OC=CC#N)OC(F)(F)F + hydrogen ([H][H]) ⇌ CCC(OC=CC#N)OC(F)(F)F: hydrogenation of the C=C bond, -137.4, -100.2, 17.5
- C=CC(OC=CC#N)OC(F)(F)F + bromine (BrBr) ⇌ N#CC=COC(OC(F)(F)F)C(Br)CBr: addition of bromine to the C=C bond, -111.2, -60.2, 10.6